## Vibrations (computed, gas phase, harmonic)

### O=C(NCO)NB(O)O, C2H7BN2O4

Harmonic vibrations (cm^-1): 65, 81, 126, 157, 184, 308, 335, 389, 436, 484, 502, 515, 589, 608, 670, 758, 774, 813, 886, 956, 1026, 1077, 1091, 1132, 1142, 1221, 1291, 1399, 1414, 1439, 1456, 1506, 1535, 1569, 1730, 3085, 3154, 3630, 3638, 3641, 3802, 3885
Zero-point energy: 326 kJ/mol
Entropy at 298.15 K (vibrations below 60 cm^-1 counted as 60): 397.6 J/(mol K)
Rotational constants (GHz): 4.462, 0.786, 0.705

### C=C[C@@H](OC/C=C/S(C)(=O)=O)c1ccc(F)cc1, C13H15FO3S

Harmonic vibrations (cm^-1): 20, 30, 36, 49, 75, 98, 113, 122, 172, 193, 211, 223, 228, 298, 312, 316, 324, 339, 408, 414, 421, 427, 505, 511, 526, 557, 586, 631, 644, 669, 740, 754, 800, 822, 835, 846, 858, 891, 927, 950, 957, 966, 976, 982, 988, 990, 996, 1023, 1034, 1062, 1110, 1118, 1151, 1174, 1178, 1222, 1230, 1266, 1283, 1303, 1309, 1314, 1323, 1353, 1360, 1371, 1382, 1404, 1442, 1454, 1461, 1463, 1487, 1552, 1645, 1658, 1690, 1692, 3006, 3014, 3060, 3072, 3152, 3164, 3165, 3168, 3174, 3177, 3193, 3197, 3215, 3218, 3249
Zero-point energy: 679 kJ/mol
Entropy at 298.15 K (vibrations below 60 cm^-1 counted as 60): 571.3 J/(mol K)
Rotational constants (GHz): 0.463, 0.241, 0.172

### C=C[C@@H](OC/C=C\S(C)(=O)=O)c1ccc(F)cc1, C13H15FO3S

Harmonic vibrations (cm^-1): 25, 34, 41, 57, 75, 100, 111, 144, 183, 200, 211, 222, 223, 254, 310, 327, 345, 376, 399, 417, 423, 450, 486, 509, 536, 566, 593, 617, 644, 656, 715, 743, 772, 814, 817, 834, 854, 868, 948, 954, 963, 977, 980, 981, 982, 999, 1003, 1025, 1034, 1071, 1105, 1110, 1157, 1173, 1176, 1220, 1230, 1264, 1285, 1291, 1318, 1321, 1347, 1361, 1364, 1367, 1386, 1431, 1448, 1453, 1456, 1470, 1514, 1549, 1646, 1656, 1674, 1690, 3004, 3038, 3058, 3084, 3155, 3162, 3166, 3170, 3180, 3184, 3188, 3199, 3216, 3216, 3250
Zero-point energy: 679 kJ/mol
Entropy at 298.15 K (vibrations below 60 cm^-1 counted as 60): 568.3 J/(mol K)
Rotational constants (GHz): 0.858, 0.180, 0.169

### C=CC(=O)/C=C/[C@@H](O)C(C)(C)C, C10H16O2

Harmonic vibrations (cm^-1): 22, 53, 72, 100, 122, 132, 214, 236, 246, 265, 283, 291, 299, 306, 355, 371, 387, 446, 490, 519, 541, 569, 689, 733, 799, 871, 903, 920, 952, 957, 965, 970, 971, 1012, 1023, 1029, 1043, 1054, 1147, 1190, 1214, 1253, 1276, 1305, 1309, 1318, 1350, 1372, 1399, 1402, 1404, 1432, 1454, 1485, 1495, 1497, 1508, 1515, 1529, 1662, 1679, 1725, 2974, 3028, 3031, 3037, 3099, 3104, 3109, 3114, 3126, 3134, 3159, 3172, 3185, 3204, 3250, 3837
Zero-point energy: 632 kJ/mol
Entropy at 298.15 K (vibrations below 60 cm^-1 counted as 60): 489.8 J/(mol K)
Rotational constants (GHz): 1.721, 0.452, 0.421

### C=CC(=O)/C=C\[C@@H](O)C(C)(C)C, C10H16O2

Harmonic vibrations (cm^-1): 30, 68, 82, 123, 142, 181, 206, 220, 248, 253, 280, 292, 349, 358, 381, 384, 453, 476, 501, 547, 569, 603, 658, 739, 779, 828, 876, 945, 953, 958, 966, 977, 1002, 1009, 1023, 1025, 1040, 1073, 1110, 1210, 1232, 1258, 1264, 1288, 1307, 1329, 1356, 1401, 1403, 1416, 1438, 1450, 1457, 1486, 1492, 1496, 1511, 1513, 1529, 1653, 1666, 1707, 2999, 3025, 3030, 3036, 3097, 3101, 3101, 3106, 3130, 3135, 3159, 3166, 3188, 3190, 3252, 3734
Zero-point energy: 634 kJ/mol
Entropy at 298.15 K (vibrations below 60 cm^-1 counted as 60): 478.0 J/(mol K)
Rotational constants (GHz): 1.916, 0.471, 0.436

### CN(C)c1cccc(/C=C(/Cl)C2CCNCC2)c1, C15H21ClN2

Harmonic vibrations (cm^-1): 21, 42, 51, 61, 84, 110, 137, 158, 177, 188, 210, 220, 256, 275, 288, 293, 362, 374, 407, 428, 458, 459, 489, 519, 546, 574, 585, 598, 628, 705, 729, 743, 790, 800, 828, 859, 874, 879, 896, 903, 924, 934, 983, 994, 1003, 1012, 1029, 1069, 1085, 1116, 1120, 1120, 1134, 1152, 1155, 1174, 1184, 1184, 1197, 1232, 1241, 1269, 1276, 1309, 1321, 1330, 1334, 1351, 1356, 1367, 1377, 1382, 1405, 1429, 1448, 1472, 1479, 1488, 1489, 1493, 1496, 1503, 1504, 1513, 1518, 1532, 1538, 1622, 1651, 1679, 2917, 2928, 2975, 2985, 3036, 3042, 3048, 3081, 3084, 3086, 3089, 3092, 3106, 3134, 3143, 3168, 3180, 3197, 3222, 3225, 3539
Zero-point energy: 887 kJ/mol
Entropy at 298.15 K (vibrations below 60 cm^-1 counted as 60): 564.4 J/(mol K)
Rotational constants (GHz): 0.502, 0.247, 0.190